Effects of one substituent, computed (gas phase, 298.15 K, machine-learned potential, ±2 kJ/mol)

**Deprotonation enthalpy**

substituent,molecule,product,deprotonation enthalpy (kJ/mol)
oxiranyl,CCNC(=O)NC1CO1,CCNC(=O)[N-]C1CO1,1474
2-hydroxyethyl,CCNC(=O)NCCO,CCNC(=O)[N-]CCO,1474
carboxymethyl,CCNC(=O)NCC(=O)O,CCNC(=O)[N-]CC(=O)O,1423
2-oxopropyl,CCNC(=O)NCC(C)=O,CCNC(=O)[N-]CC(C)=O,1475
cyclopropyl,CCNC(=O)NC1CC1,CCNC(=O)[N-]C1CC1,1508
4-aminophenyl,CCNC(=O)Nc1ccc(N)cc1,CCNC(=O)[N-]c1ccc(N)cc1,1467
methoxymethyl,CCNC(=O)NCOC,CCNC(=O)[N-]COC,1496
carboxy,CCNC(=O)NC(=O)O,CCNC(=O)[N-]C(=O)O,1427

**Proton affinity**

substituent,molecule,product,proton affinity (kJ/mol)
methylthio,CSCOC(=O)C(O)C(C)=O,CSCOC(=O)C([OH2+])C(C)=O,824
methoxy,COCOC(=O)C(O)C(C)=O,COCOC(=O)C([OH2+])C(C)=O,826
chloro,CC(=O)C(O)C(=O)OCCl,CC(=O)C([OH2+])C(=O)OCCl,806
cyano,CC(=O)C(O)C(=O)OCC#N,CC(=O)C([OH2+])C(=O)OCC#N,792
mercapto,CC(=O)C(O)C(=O)OCS,CC(=O)C([OH2+])C(=O)OCS,817
carboxy,CC(=O)C(O)C(=O)OCC(=O)O,CC(=O)C([OH2+])C(=O)OCC(=O)O,835
phenyl,CC(=O)C(O)C(=O)OCc1ccccc1,CC(=O)C([OH2+])C(=O)OCc1ccccc1,837
H,COC(=O)C(O)C(C)=O,COC(=O)C([OH2+])C(C)=O,823